Reaction energies, calculated (gas phase, 298.15 K, from a machine-learned potential, ±0.03 eV)

reaction: type | ΔH (eV) | Gibbs energy of reaction (eV) | log10 K
NC(=O)C1CNOC1 + O → N + O=C(O)C1CNOC1: hydrolysis of the C(=O)-N bond | 0.065 | 0.057 | -1.0
NC(=O)C1CNOC1 + C → CC1CNOC1 + NC=O: exchange of groups with methane | 0.386 | 0.276 | -4.7
NC(=O)C1CNOC1 + ClCl → NC(=O)C1CNOC1Cl + Cl: chlorination of a saturated carbon | -1.382 | -1.373 | 23.2
NC(=O)C1CNOC1 + ClCl → NC(=O)C1CONC1Cl + Cl: chlorination of a saturated carbon | -1.326 | -1.316 | 22.3